Conformers, calculated (gas phase, atoms numbered as in the SMILES, hydrogens last, machine-learned potential, ±0.4 kJ/mol)

CC(C)[P@H]COC(F)(F)F

| conformer | shape | ΔE (kJ/mol) |
| --- | --- | --- |
| 1 | C1-C2-P4-C5 167°; C2-P4-C5-O6 -48°; P4-C5-O6-C7 176°; C5-O6-C7-F8 60° | 0.00 |
| 2 | C1-C2-P4-C5 166°; C2-P4-C5-O6 -44°; P4-C5-O6-C7 -109°; C5-O6-C7-F8 57° | 4.78 |
| 3 | C1-C2-P4-C5 77°; C2-P4-C5-O6 -51°; P4-C5-O6-C7 177°; C5-O6-C7-F8 180° | 6.32 |
| 4 | C1-C2-P4-C5 -74°; C2-P4-C5-O6 91°; P4-C5-O6-C7 179°; C5-O6-C7-F8 -60° | 6.89 |
| 5 | C1-C2-P4-C5 40°; C2-P4-C5-O6 76°; P4-C5-O6-C7 179°; C5-O6-C7-F8 -180° | 9.36 |

FC(F)(F)OCOCOCS

| conformer | shape | ΔE (kJ/mol) |
| --- | --- | --- |
| 1 | F1-C2-O5-C6 -63°; C2-O5-C6-O7 -87°; O5-C6-O7-C8 -72°; C6-O7-C8-O9 -69°; O7-C8-O9-C10 -64° | 0.00 |
| 2 | F1-C2-O5-C6 61°; C2-O5-C6-O7 -131°; O5-C6-O7-C8 73°; C6-O7-C8-O9 64°; O7-C8-O9-C10 72° | 4.46 |
| 3 | F1-C2-O5-C6 -45°; C2-O5-C6-O7 -69°; O5-C6-O7-C8 -72°; C6-O7-C8-O9 177°; O7-C8-O9-C10 -70° | 6.81 |
| 4 | F1-C2-O5-C6 -61°; C2-O5-C6-O7 129°; O5-C6-O7-C8 -72°; C6-O7-C8-O9 -64°; O7-C8-O9-C10 160° | 9.00 |
| 5 | F1-C2-O5-C6 65°; C2-O5-C6-O7 -156°; O5-C6-O7-C8 71°; C6-O7-C8-O9 142°; O7-C8-O9-C10 -61° | 10.23 |

C=CCC[C@H](Cl)CCl

| conformer | shape | ΔE (kJ/mol) |
| --- | --- | --- |
| 1 | C1-C2-C3-C4 117°; C2-C3-C4-C5 -61°; C3-C4-C5-Cl6 -64°; C4-C5-C7-Cl8 -67° | 0.00 |
| 2 | C1-C2-C3-C4 -117°; C2-C3-C4-C5 -174°; C3-C4-C5-Cl6 -65°; C4-C5-C7-Cl8 -67° | 2.95 |
| 3 | C1-C2-C3-C4 118°; C2-C3-C4-C5 -180°; C3-C4-C5-Cl6 -66°; C4-C5-C7-Cl8 -67° | 3.13 |
| 4 | C1-C2-C3-C4 -1°; C2-C3-C4-C5 -177°; C3-C4-C5-Cl6 -65°; C4-C5-C7-Cl8 -66° | 3.87 |
| 5 | C1-C2-C3-C4 -109°; C2-C3-C4-C5 -57°; C3-C4-C5-Cl6 -61°; C4-C5-C7-Cl8 -67° | 4.42 |

O=CCC(=O)c1ccnnc1

| conformer | shape | ΔE (kJ/mol) |
| --- | --- | --- |
| 1 | O1-C2-C3-C4 -108°; C2-C3-C4-O5 -95°; C3-C4-C6-C7 -11° | 0.00 |
| 2 | O1-C2-C3-C4 -113°; C2-C3-C4-O5 -93°; C3-C4-C6-C7 171° | 1.08 |
| 3 | O1-C2-C3-C4 -3°; C2-C3-C4-O5 -107°; C3-C4-C6-C7 -179° | 1.78 |
| 4 | O1-C2-C3-C4 -126°; C2-C3-C4-O5 0°; C3-C4-C6-C7 180° | 1.89 |
| 5 | O1-C2-C3-C4 -11°; C2-C3-C4-O5 -104°; C3-C4-C6-C7 -8° | 3.87 |